## Tautomeric equilibria (calculated, isolated molecules, 298.15 K, ±0.4 kcal/mol)

tautomer A: tautomer B | ΔH (A to B) (kcal/mol) | ΔG (A to B) (kcal/mol)
NC(N)C(=O)NCC=O: N=C(N)C(O)NCC=O | 11.6 | 12.0
NC(N)C(=O)NCC=O: N=C(N)C(O)NC=CO | 17.5 | 18.3
NC(N)C(=O)NCC=O: NC(N)C(O)=NC=CO | 14.5 | 15.1
NC(N)C(=O)NCC=O: NC(N)C(=O)NC=CO | 4.3 | 5.2
NC(N)C(=O)NCCF: NC(N)C(O)=NCCF | 13.5 | 13.8
NC(N)C(=O)NCCF: NC(N)=C(O)NCCF | 25.7 | 25.4
NC(N)C(=O)NCCF: N=C(N)C(O)NCCF | 11.9 | 12.5
NC(N)C(=O)NCCc1ccccc1: NC(N)C(O)=NCCc1ccccc1 | 15.6 | 15.6
NC(N)C(=O)NCCc1ccccc1: NC(N)=C(O)NCCc1ccccc1 | 27.0 | 26.5
NC(N)C(=O)NCCc1ccccc1: N=C(N)C(O)NCCc1ccccc1 | 12.7 | 12.8
NC(N)C(=O)NCF: N=C(N)C(O)NCF | 11.1 | 11.8
NC(N)C(=O)NCF: NC(N)C(O)=NCF | 12.9 | 13.1
NC(N)C(=O)NCF: NC(N)=C(O)NCF | 20.1 | 20.3
NC(O)C(=O)NCBr: NC(=O)C(O)NCBr | -0.7 | -0.8
NC(O)C(=O)NCBr: NC(O)=C(O)NCBr | 25.3 | 25.5
NC(O)C(=O)NCBr: NC(O)C(O)=NCBr | 14.8 | 14.9
NC(O)C(=O)NCBr: N=C(O)C(O)NCBr | 13.2 | 13.5
NC(O)C(=O)NCC(=O)O: NC(O)C(O)=NCC(=O)O | 13.5 | 13.8
NC(O)C(=O)NCC(=O)O: NC(O)C(=O)NC=C(O)O | 19.0 | 19.9
NC(O)C(=O)NCC(=O)O: NC(O)C(O)=NC=C(O)O | 31.1 | 31.3
NC(O)C(=O)NCC(=O)O: NC(=O)C(O)NC=C(O)O | 24.5 | 24.6